# Geometry, computed (isolated molecules, Å, at the energy minimum)

35
C11H19NO3S
H -1.0630 2.9933 -2.3470
H -1.3147 -0.5431 -0.1112
C 2.8479 -2.1876 -2.1371
H -2.7098 -3.0728 2.4935
N 1.1971 -1.1462 -0.6916
H 0.0325 2.6712 1.4631
C -0.4779 2.8049 -1.4480
O -0.5711 -3.0621 0.6711
H 1.7246 1.7056 0.1299
C -1.3365 2.5582 -0.2107
H 0.1732 3.6666 -1.2853
H 1.2226 1.5985 -2.1753
C 0.7530 1.2627 -0.0675
O -0.1051 -1.9641 2.8498
H -3.1487 -2.0362 1.1092
H -0.2711 0.7127 -1.9002
H -2.0652 0.9048 1.7719
C 0.3540 1.5275 -1.5245
H 3.7621 -2.6379 -1.7577
C 0.7756 -0.2216 0.3416
H -2.8126 -1.3047 2.7176
H -0.5130 0.6584 2.5831
C -0.6747 -0.4692 0.7723
H 0.7452 -2.0479 -0.6960
C -2.5653 -2.1026 2.0236
H 3.0650 -1.7701 -3.1176
S -0.8480 -2.0178 1.6252
H 1.4162 -0.3293 1.2233
H -1.8125 3.4549 0.1841
H -2.1329 1.8515 -0.4654
C -0.3731 1.9104 0.7979
C -0.9962 0.7645 1.6111
H 2.0791 -2.9508 -2.2328
O 3.1921 -0.1209 -0.9838
C 2.4510 -1.0606 -1.2164
SMILES: CC(=O)N[C@H]1[C@H]2CCC[C@H]2C[C@@H]1S(C)(=O)=O

33
C10H14N4O4S
H 1.8395 2.3269 1.8722
H 1.8738 0.8200 5.5796
H 0.7475 -1.6704 -0.6740
H 3.5227 0.3993 5.1781
H 3.6414 2.4227 3.9415
O -1.7507 -1.3478 -4.7081
C -2.7244 -0.7543 -5.5436
C -0.6249 -0.5318 -1.6274
C 0.2439 -0.0462 0.5615
C 1.3543 0.3551 2.6869
C -1.5688 -0.7239 -3.5377
H 1.9413 2.7041 4.2488
C -4.1515 -0.9149 -5.0669
H 0.3855 0.7261 3.0223
H 2.8740 -0.9836 3.3805
H 1.8176 -1.1347 1.2665
N -2.2233 0.3529 -3.2062
O -4.2945 -1.8451 -4.1135
C 2.2951 1.5371 2.4653
C 2.5618 0.6742 4.7487
H 3.1813 1.1781 1.9347
C 2.6562 1.9645 3.8908
C 2.0380 -0.4204 3.8058
N 1.1066 -0.4701 1.5200
H -2.6381 -1.2592 -6.5027
O -5.0638 -0.2988 -5.5474
N 0.2119 -0.8240 -0.5834
H -5.2350 -1.8625 -3.8954
H 1.3738 -1.1316 4.2928
N -0.6502 -1.2789 -2.6993
O -0.4816 0.9262 0.6703
H -2.5454 0.3107 -5.6735
S -1.7139 0.8001 -1.6871
SMILES: O=C(O)COc1nsc(NC(=O)NC2CCCC2)n1

27
C13H12FN
C -3.8299 -0.2054 2.8321
H -1.7498 2.1123 1.8841
C -2.2765 1.1849 2.0042
C 0.8832 -0.0716 -1.0871
H 4.1905 -0.0155 -1.7900
C 2.2523 0.1995 -0.9191
H -4.6645 -0.4934 3.4448
H 2.5841 1.9537 0.2837
C -2.0857 -0.0453 1.4019
C 1.3372 -1.1494 -3.2099
C 0.4415 -0.7409 -2.2307
C -0.1017 0.3163 -0.0691
C 3.1336 -0.2119 -1.9165
H 0.9783 -1.6620 -4.0908
C -1.0925 -0.4360 0.4194
C 2.7806 0.8831 0.3111
F 0.0410 1.5874 0.3845
H 3.8551 0.7328 0.3917
H 2.3079 0.4919 1.2112
N -3.3322 1.0699 2.8627
C 2.6902 -0.8786 -3.0533
C -3.0796 -0.9209 1.9366
H -0.6176 -0.9218 -2.3525
H -1.1411 -1.4496 0.0455
H -3.2139 -1.9589 1.6853
H -3.6898 1.8143 3.4296
H 3.3992 -1.1849 -3.8094
SMILES: Cc1ccccc1/C(F)=C/c1cc[nH]c1

31
C12H11FN6O
H 2.1250 0.6295 -0.9900
C -0.4614 -2.7352 -1.2719
H 1.2287 -0.0383 1.1708
C 0.1582 -3.8767 -1.7345
O 1.6130 -1.8188 -0.6219
C -0.0070 2.6981 1.5339
H -0.1962 -5.7891 -2.6813
C -1.8500 -2.7365 -1.4381
C 1.4407 1.2966 -0.4713
H 0.8085 1.7863 -1.2169
H 1.2312 -3.9647 -1.6478
N -0.2107 -0.5456 -0.2238
H 2.9196 2.8591 -0.2640
N -1.9491 -4.7875 -2.4254
C 2.1962 2.3307 0.3544
N -2.5623 -3.6898 -1.9792
H 1.7103 3.9061 1.7865
C 1.2379 3.3337 0.9890
H 2.7646 1.8151 1.1321
C 0.5634 0.4674 0.4616
C -0.6302 -4.8757 -2.3024
F -2.5672 -1.6901 -1.0234
H -2.6326 3.4177 3.2695
N -0.8229 3.4402 2.2660
C -1.9557 2.8433 2.6536
C 0.4028 -1.6592 -0.6704
H 0.9113 4.0628 0.2426
N -2.3597 1.6193 2.3427
N -1.5323 0.8703 1.6139
H -1.2102 -0.5374 -0.0930
C -0.3639 1.3683 1.2387
SMILES: O=C(N[C@H]1CCCc2ncnnc21)c1ccnnc1F

35
C15H18O2
H 1.0321 -5.7842 -1.9438
O -0.6108 -4.5606 -1.6106
H 1.7475 1.8247 1.8131
H 0.0601 -6.1837 -0.5061
C 0.8063 3.8117 0.1234
H -0.5849 -6.4964 -2.1321
H -2.7224 3.0758 -1.5784
C -0.6804 -2.3085 -0.9921
H 2.2557 5.3413 0.1934
C -2.1006 2.5140 -0.8988
H 1.4901 4.8723 1.8082
C -0.1750 -1.2066 -0.3280
H -1.5841 -2.2355 -1.5808
C 1.6295 -2.5418 0.4998
C 1.5949 -0.1781 1.1643
C -0.0318 -3.5421 -0.9179
H -0.6931 -0.2640 -0.3996
C 1.5592 4.7211 0.7384
C 1.1321 -3.6596 -0.1655
C 0.0205 -5.8225 -1.5354
C -0.1970 2.9542 0.8309
H -1.9010 4.2430 0.4602
H 2.5359 -2.6443 1.0828
C 1.0004 -1.2976 0.4382
H -1.4460 1.7901 -1.3598
O 0.0814 1.5679 0.6073
H 1.6575 -4.5988 -0.0878
H -2.3709 1.2178 0.8790
H -3.6607 2.4978 0.6915
H 2.4945 -0.3978 1.7240
H 0.8789 3.6605 -0.9477
C 1.1898 1.0972 1.2370
H -0.1519 3.1510 1.9079
C -1.5948 3.2141 0.3290
C -2.6607 2.1675 0.4560
SMILES: C=C[C@H](O/C=C\c1ccc(OC)cc1)C1CC1

18
C8H8Cl2
H -1.7993 1.6154 1.0850
C 0.0892 -0.2389 0.3178
H -1.1128 -1.2844 1.7519
H 2.3510 -0.0877 -2.8354
C 1.7141 -0.1378 -1.9653
H -2.6192 0.1943 0.4205
C -2.0535 0.5748 1.2663
C 0.7481 -1.1284 -1.8321
H -0.2914 0.1314 2.3957
Cl -3.1436 0.5426 2.6810
C -0.8118 -0.2624 1.5230
H -0.8052 -1.9563 -0.6045
H 1.1958 1.4936 0.9650
C -0.0596 -1.1780 -0.7020
C 1.0564 0.7561 0.1866
H 0.6305 -1.8649 -2.6139
C 1.8551 0.7958 -0.9479
Cl 3.0560 2.0349 -1.0917
SMILES: ClCCc1cccc(Cl)c1